# Bond dissociation enthalpies (computed, gas phase, 298.15 K, from a machine-learned potential, ±0.6 kcal/mol)

## CC(=O)NCNC(=O)NCO

bond: radicals formed; bond dissociation enthalpy (kcal/mol)
C-C: methyl radical, [CH3] + O=[C]NCNC(=O)NCO; 89.7
C-N: [CH2]NC(C)=O + [NH]C(=O)NCO; 91.0
C-H: CC(=O)N[CH]NC(=O)NCO + hydrogen atom, [H]; 93.6
C-O: [CH2]NC(=O)NCNC(C)=O + hydroxyl radical, [OH]; 94.3
C-N: CC([NH])=O + [CH2]NC(=O)NCO; 94.8
C-H: CC(=O)NCNC(=O)N[CH]O + hydrogen atom, [H]; 94.9
C-N: CC(=O)NCNC([NH])=O + [CH2]O; 95.3
C-N: CC(=O)NCN[C]=O + [NH]CO; 98.2
C-H: [CH2]C(=O)NCNC(=O)NCO + hydrogen atom, [H]; 98.3
C-N: CC(=O)NC[NH] + O=[C]NCO; 100.0
C-N: acetyl radical, C[C]=O + [NH]CNC(=O)NCO; 100.3
N-H: CC(=O)NCNC(=O)[N]CO + hydrogen atom, [H]; 105.6
N-H: CC(=O)NC[N]C(=O)NCO + hydrogen atom, [H]; 107.6
O-H: CC(=O)NCNC(=O)NC[O] + hydrogen atom, [H]; 108.0
N-H: CC(=O)[N]CNC(=O)NCO + hydrogen atom, [H]; 110.1

## CC(=O)NCNC(=O)NCOC(C)=O

C-O: [CH2]NC(=O)NCNC(C)=O + CC([O])=O; 87.3
C-C: methyl radical, [CH3] + CC(=O)OCNC(=O)NCN[C]=O; 89.5
C-N: [CH2]NC(C)=O + CC(=O)OCNC([NH])=O; 91.2
C-C: CC(=O)NCNC(=O)NCO[C]=O + methyl radical, [CH3]; 94.9
C-N: CC([NH])=O + [CH2]NC(=O)NCOC(C)=O; 95.1
C-H: CC(=O)N[CH]NC(=O)NCOC(C)=O + hydrogen atom, [H]; 95.4
C-N: CC(=O)NCNC([NH])=O + [CH2]OC(C)=O; 96.3
C-H: [CH2]C(=O)NCNC(=O)NCOC(C)=O + hydrogen atom, [H]; 98.3
C-H: [CH2]C(=O)OCNC(=O)NCNC(C)=O + hydrogen atom, [H]; 98.5
C-H: CC(=O)NCNC(=O)N[CH]OC(C)=O + hydrogen atom, [H]; 98.7
C-N: CC(=O)NCN[C]=O + CC(=O)OC[NH]; 99.0
C-N: CC(=O)NC[NH] + CC(=O)OCN[C]=O; 99.2
C-N: acetyl radical, C[C]=O + CC(=O)OCNC(=O)NC[NH]; 99.9
C-O: CC(=O)NCNC(=O)NC[O] + acetyl radical, C[C]=O; 101.1
N-H: CC(=O)NCNC(=O)[N]COC(C)=O + hydrogen atom, [H]; 107.5
N-H: CC(=O)NC[N]C(=O)NCOC(C)=O + hydrogen atom, [H]; 107.6
N-H: CC(=O)[N]CNC(=O)NCOC(C)=O + hydrogen atom, [H]; 108.5

## CC(=O)NCNC(=O)NCS(C)(=O)=O

C-S: [CH2]NC(=O)NCNC(C)=O + C[S](=O)=O; 68.1
C-S: CC(=O)NCNC(=O)NC[S](=O)=O + methyl radical, [CH3]; 70.7
C-C: methyl radical, [CH3] + CS(=O)(=O)CNC(=O)NCN[C]=O; 91.0
C-N: [CH2]NC(C)=O + CS(=O)(=O)CNC([NH])=O; 92.4
C-H: CC(=O)N[CH]NC(=O)NCS(C)(=O)=O + hydrogen atom, [H]; 94.4
C-H: CC(=O)NCNC(=O)N[CH]S(C)(=O)=O + hydrogen atom, [H]; 94.5
C-N: CC([NH])=O + [CH2]NC(=O)NCS(C)(=O)=O; 96.1
C-N: CC(=O)NCNC([NH])=O + [CH2]S(C)(=O)=O; 97.3
C-N: CC(=O)NCN[C]=O + CS(=O)(=O)C[NH]; 99.2
C-H: [CH2]C(=O)NCNC(=O)NCS(C)(=O)=O + hydrogen atom, [H]; 99.4
C-N: acetyl radical, C[C]=O + CS(=O)(=O)CNC(=O)NC[NH]; 100.8
C-N: CC(=O)NC[NH] + CS(=O)(=O)CN[C]=O; 101.3
C-H: [CH2]S(=O)(=O)CNC(=O)NCNC(C)=O + hydrogen atom, [H]; 104.2
N-H: CC(=O)NC[N]C(=O)NCS(C)(=O)=O + hydrogen atom, [H]; 107.4
N-H: CC(=O)NCNC(=O)[N]CS(C)(=O)=O + hydrogen atom, [H]; 108.1
N-H: CC(=O)[N]CNC(=O)NCS(C)(=O)=O + hydrogen atom, [H]; 110.9

## CC(=O)OCNC(=O)NCBr

C-Br: [CH2]NC(=O)NCOC(C)=O + bromine atom, [Br]; 65.8
C-O: CC([O])=O + [CH2]NC(=O)NCBr; 87.8
C-N: CC(=O)OCNC([NH])=O + [CH2]Br; 93.0
C-C: methyl radical, [CH3] + O=[C]OCNC(=O)NCBr; 95.3
C-N: CC(=O)OCN[C]=O + [NH]CBr; 96.3
C-N: [CH2]OC(C)=O + [NH]C(=O)NCBr; 96.4
C-H: CC(=O)OCNC(=O)N[CH]Br + hydrogen atom, [H]; 96.7
C-H: [CH2]C(=O)OCNC(=O)NCBr + hydrogen atom, [H]; 98.5
C-H: CC(=O)O[CH]NC(=O)NCBr + hydrogen atom, [H]; 98.7
C-N: CC(=O)OC[NH] + O=[C]NCBr; 99.4
C-O: acetyl radical, C[C]=O + [O]CNC(=O)NCBr; 101.4
N-H: CC(=O)OCNC(=O)[N]CBr + hydrogen atom, [H]; 105.0
N-H: CC(=O)OC[N]C(=O)NCBr + hydrogen atom, [H]; 107.3